# Proton affinity by substituent, computed (gas phase, 298.15 K, from a machine-learned potential, ±0.5 kcal/mol)

substituent	molecule	product	proton affinity (kcal/mol)
carboxy	CSc1ccc(C(=O)O)nn1	CSc1ccc(C(=O)O)n[nH+]1	215.0
ethyl	CCc1ccc(SC)nn1	CCc1ccc(SC)[nH+]n1	226.8
acetamido	CSc1ccc(NC(C)=O)nn1	CSc1ccc(NC(C)=O)n[nH+]1	225.1
cyclopropyl	CSc1ccc(C2CC2)nn1	CSc1ccc(C2CC2)n[nH+]1	227.4
hydroxy	CSc1ccc(O)nn1	CSc1ccc(O)n[nH+]1	222.2
ethynyl	C#Cc1ccc(SC)nn1	C#Cc1ccc(SC)[nH+]n1	221.7
bromo	CSc1ccc(Br)nn1	CSc1ccc(Br)n[nH+]1	218.5
cyano	CSc1ccc(C#N)nn1	CSc1ccc(C#N)n[nH+]1	210.9
acetoxy	CSc1ccc(OC(C)=O)nn1	CSc1ccc(OC(C)=O)n[nH+]1	223.1
H	CSc1cccnn1	CSc1cccn[nH+]1	222.5
methoxy	COc1ccc(SC)nn1	COc1ccc(SC)[nH+]n1	226.0
tert-butyl	CSc1ccc(C(C)(C)C)nn1	CSc1ccc(C(C)(C)C)n[nH+]1	228.2
hydroxymethyl	CSc1ccc(CO)nn1	CSc1ccc(CO)n[nH+]1	224.0
carbamoyl	CSc1ccc(C(N)=O)nn1	CSc1ccc(C(N)=O)n[nH+]1	218.0
aminomethyl	CSc1ccc(CN)nn1	CSc1ccc(CN)n[nH+]1	227.6
phenyl	CSc1ccc(-c2ccccc2)nn1	CSc1ccc(-c2ccccc2)n[nH+]1	227.1
methylsulfonyl	CSc1ccc(S(C)(=O)=O)nn1	CSc1ccc(S(C)(=O)=O)n[nH+]1	214.0
mercapto	CSc1ccc(S)nn1	CSc1ccc(S)n[nH+]1	222.4
methoxycarbonyl	COC(=O)c1ccc(SC)nn1	COC(=O)c1ccc(SC)[nH+]n1	220.9
amino	CSc1ccc(N)nn1	CSc1ccc(N)n[nH+]1	229.3